# Geometry, calculated (isolated molecules, Å, at the energy minimum)

## COCC(=O)C(=O)COc1ccccc1, C11H12O4

27
COCC(=O)C(=O)COc1ccccc1 C11H12O4
C -2.0771 1.4246 -1.4904
H 3.0689 0.1933 -0.4186
O 2.3011 1.0756 2.0375
O -0.8819 -0.4202 2.0303
H 0.4341 -0.6143 3.5276
H -2.3068 -1.4902 0.2500
C 2.1204 -0.3229 -0.5748
H 0.5477 -2.3777 -1.2253
C -1.2520 0.2491 0.8961
C 1.4583 0.2281 1.8571
O 1.4947 -1.9972 1.0583
C -2.0399 -0.4734 -0.0000
C 1.6582 -0.8366 0.7728
H 1.3510 -2.5519 -2.7997
H 0.4618 -1.0580 -2.4188
C -1.3011 2.1384 -0.5901
C -0.8829 1.5606 0.6093
O 2.3136 -1.3204 -1.5247
C 1.0928 -1.8531 -2.0103
H 1.3911 0.4305 -0.9075
C 0.2227 0.1015 2.7351
H -1.0129 3.1566 -0.8097
H -0.2839 2.1399 1.2960
H 0.0169 1.0755 3.1819
H -3.0536 -0.4515 -1.8786
C -2.4483 0.1152 -1.1853
H -2.3931 1.8786 -2.4180

Rotational constants (GHz): 0.742, 0.566, 0.428

## COCC(=O)C(=O)CS, C5H8O3S

17
COCC(=O)C(=O)CS C5H8O3S
H 0.2648 1.8233 1.3985
H 0.1365 -2.9478 2.1003
C -0.2686 2.1153 -1.7960
H -0.0999 1.1164 -2.1991
C 0.3481 -2.4007 1.1863
H -1.1631 1.3994 0.4726
C 0.4479 0.0224 0.2938
S -0.7410 -3.0743 -0.1051
O 1.1765 -0.3551 -0.5930
H 1.3846 -2.5347 0.8917
H -0.0616 -2.5591 -1.1350
O 0.3982 2.2973 -0.5606
C -0.0664 1.4403 0.4329
O -0.5661 -0.5278 2.3741
H 0.1378 2.8507 -2.4828
H -1.3429 2.2849 -1.6797
C 0.0154 -0.9505 1.4012

Rotational constants (GHz): 2.340, 0.777, 0.660

## COCC(=O)C(=O)CS(C)(=O)=O, C6H10O5S

22
COCC(=O)C(=O)CS(C)(=O)=O C6H10O5S
H 1.5141 -2.7094 -3.3185
H -0.0348 -2.0194 -0.2189
H -1.6513 -2.1637 -0.9029
C -0.7485 -0.2659 -1.1618
O 1.3603 2.9483 1.3204
O -0.4590 0.4098 -2.1177
C 0.1621 1.2714 2.9086
C -1.2948 0.4165 0.0971
O 1.4064 0.5253 0.7523
O -2.0558 -0.1599 0.8395
H -1.5101 2.4084 0.9181
H -0.5101 2.3111 -0.5760
O -0.1671 -2.3525 -2.2617
H 1.7650 -2.6095 -1.5611
C 1.2329 -2.1801 -2.4141
H 1.4978 -1.1277 -2.5117
C -0.6511 -1.7734 -1.0947
H -0.3546 2.1311 3.3247
H -0.4870 0.4008 2.8607
C -0.7958 1.8175 0.3512
S 0.7217 1.6710 1.2853
H 1.0600 1.0503 3.4811

Rotational constants (GHz): 1.491, 0.497, 0.454

## COCCC(=O)C(=O)CBr, C6H9BrO3

19
COCCC(=O)C(=O)CBr C6H9BrO3
C 1.4553 0.6766 -0.0799
H -0.6913 -0.0074 2.5570
H 1.8062 -1.2396 -0.9184
O 1.1348 1.7615 -0.4964
H -2.4215 0.4068 0.9142
H 3.2229 -0.5146 -0.1588
O -1.0414 -0.7553 -0.0990
C 2.3537 -0.3106 -0.7778
H -1.7178 -0.1656 -1.9662
C -1.8348 -0.9797 -1.2461
C -1.3900 0.4526 0.5523
H -1.3045 1.2875 -0.1482
C -0.4202 0.6172 1.7087
H -2.8908 -1.0678 -0.9773
O 1.7229 -0.4296 1.9962
C 0.9727 0.2104 1.2969
H -1.5002 -1.9101 -1.6945
H -0.4012 1.6593 2.0319
Br 2.9452 0.3085 -2.4947

Rotational constants (GHz): 1.435, 0.503, 0.427

## COCCC(=O)C(=O)CC(C)C, C9H16O3

28
COCCC(=O)C(=O)CC(C)C C9H16O3
C 1.0233 -2.5241 -0.8940
H 1.2490 -3.1768 -1.7425
H 0.1896 -2.9391 -0.3344
H -0.2158 2.4087 1.2772
C -0.8866 0.5056 3.0295
H -0.7616 -0.4484 3.5413
O 0.6360 -1.2408 -1.3304
C -0.7426 0.3322 1.5235
C 1.6570 -0.5978 -2.0648
H -1.6354 -1.6360 1.5031
C -1.7505 -0.6794 0.9923
C 0.8573 1.4630 -1.0375
H 0.2736 0.7733 -2.9821
H 1.9489 1.3742 -2.8597
C -0.9092 1.6950 0.8309
H -0.1461 1.2026 3.4212
C 1.1649 0.8069 -2.3610
H 2.5761 -0.5526 -1.4695
O -1.4603 1.6460 -1.5089
H 0.2656 -0.0332 1.3107
O 1.7217 1.8630 -0.2890
H -2.7692 -0.3273 1.1665
H 1.8680 -1.1443 -2.9896
H -1.6273 -0.8474 -0.0766
H 1.9036 -2.4697 -0.2465
C -0.6198 1.6044 -0.6378
H -1.8782 0.8896 3.2760
H -1.9319 2.0525 0.9521

Rotational constants (GHz): 1.085, 0.718, 0.569

## COCCC(=O)C(=O)CC(N)=O, C7H11NO4

23
COCCC(=O)C(=O)CC(N)=O C7H11NO4
O 0.7183 -4.0288 0.3606
O 2.6562 0.5912 0.6828
H -2.6122 0.7037 0.3357
H 1.3416 2.4511 -1.2090
H -2.3178 0.5483 2.0838
H -0.9201 1.7145 -0.9739
C 1.0547 2.1422 -0.2027
C -0.4575 2.1333 -0.0763
H -0.8413 3.1475 0.0691
O -0.7669 1.3237 1.0428
C 0.4642 -3.0074 -0.2478
O 0.3823 -0.3081 -1.6215
H -2.6380 2.1462 1.3762
H 1.9223 -1.7945 0.7201
N -0.2548 -2.9812 -1.3917
C -2.1610 1.1766 1.2125
C 0.8955 -0.4314 -0.5272
H -0.5075 -3.8655 -1.7932
C 0.9173 -1.6709 0.3182
H 0.2911 -1.4528 1.1892
H -0.3154 -2.1315 -1.9268
C 1.6333 0.7741 0.0670
H 1.5155 2.8199 0.5123

Rotational constants (GHz): 1.331, 0.579, 0.500